# Enthalpies of isomers, computed (gas phase, 298.15 K, from a machine-learned potential, ±0.011 eV)

## C16H23N3OS

isomer	relative enthalpy (eV)
CN[C@]1(S)C[C@H](/C=N/c2ccccc2)C[C@H](NC(C)=O)C1	0.000
CN[C@]1(S)C[C@H](/C=N/c2ccccc2)C[C@@H](NC(C)=O)C1	0.004
CN[C@]1(S)C[C@H](/C=N\c2ccccc2)C[C@H](NC(C)=O)C1	0.128
CN[C@]1(S)C[C@H](/C=N\c2ccccc2)C[C@@H](NC(C)=O)C1	0.198

## C6H9F3O2Si

isomer	relative enthalpy (eV)
C=CO[C@H]([SiH3])/C=C\OC(F)(F)F	0.000
C=CO[C@H]([SiH3])/C=C/OC(F)(F)F	0.067